Conformers of CN[C@@]1([N+](=O)[O-])[C@H](C#N)CC[C@@]1(F)C[P@@](C)CS(C)(=O)=O (calculated, isolated molecules, atoms numbered as in the SMILES, hydrogens last, ±0.1 kcal/mol):

conformer  shape                                                                                                                                    ΔE (kcal/mol)
1          C1-N2-C3-N4 -66°; N2-C3-N4-O5 -33°; C11-C12-C14-P15 -118°; C12-C14-P15-C16 -177°; C14-P15-C17-S18 -67°; hydrogen bond N2-H···O20 1.96 Å  0.00
2          C1-N2-C3-N4 -66°; N2-C3-N4-O5 155°; C11-C12-C14-P15 -170°; C12-C14-P15-C16 108°; C14-P15-C17-S18 75°                                     1.31
3          C1-N2-C3-N4 -66°; N2-C3-N4-O5 150°; C11-C12-C14-P15 -62°; C12-C14-P15-C16 168°; C14-P15-C17-S18 -69°                                     1.52
4          C1-N2-C3-N4 -68°; N2-C3-N4-O5 -19°; C11-C12-C14-P15 65°; C12-C14-P15-C16 120°; C14-P15-C17-S18 86°                                       2.29
5          C1-N2-C3-N4 -64°; N2-C3-N4-O5 148°; C11-C12-C14-P15 -58°; C12-C14-P15-C16 95°; C14-P15-C17-S18 -53°                                      3.71